# Geometry and vibrations, calculated (gas phase, Å, at the energy minimum)

## C=C[C@H]1COC(=O)[C@H]1c1ccncc1, C11H11NO2

Vibrational wavenumbers, cm⁻¹: 42, 61, 75, 92, 137, 193, 238, 278, 298, 336, 384, 421, 486, 515, 560, 648, 674, 696, 711, 721, 765, 812, 856, 886, 903, 918, 951, 981, 992, 1005, 1009, 1024, 1049, 1075, 1090, 1097, 1114, 1173, 1203, 1213, 1233, 1247, 1259, 1270, 1292, 1324, 1333, 1348, 1379, 1402, 1448, 1471, 1528, 1533, 1609, 1646, 1694, 1852, 3050, 3059, 3109, 3141, 3146, 3158, 3172, 3175, 3188, 3195, 3242
Zero-point energy: 527.4 kJ/mol
Entropy at 298.15 K (vibrations below 60 cm^-1 counted as 60): 453.8 J/(mol K)
Rotational constants (GHz): 0.933, 0.625, 0.451

25
C=C[C@H]1COC(=O)[C@H]1c1ccncc1
H 1.0733 1.7866 3.3118
C 0.3416 1.0550 3.0024
C -2.1658 0.5732 0.4868
H -0.8947 0.1924 -2.2405
C -0.5308 -1.1179 0.2011
O -2.0775 -2.4382 -1.1571
C 0.1400 0.0841 -1.9412
C 1.1453 0.6025 -2.7505
H -1.8219 1.3795 -0.1637
H -0.1131 0.4477 3.7738
C 1.8486 -0.7085 -0.4904
C -1.0041 -0.0758 1.2387
H 0.8889 1.1267 -3.6620
C 0.0112 0.9057 1.7206
C 2.7762 -0.1592 -1.3652
H -1.4091 -0.6223 2.0927
H 3.8351 -0.2489 -1.1612
C -1.8323 -1.4653 -0.5100
N 2.4475 0.4973 -2.4813
O -2.7331 -0.4672 -0.3231
H -0.1374 -2.0128 0.6777
H 0.4840 1.5273 0.9683
C 0.4908 -0.5843 -0.7722
H -2.9445 0.9468 1.1447
H 2.1818 -1.2244 0.3997

## C=CC[C@H]1C(=O)OC[C@H]1B(O)O, C7H11BO4

Vibrational wavenumbers, cm⁻¹: 49, 77, 103, 137, 145, 165, 196, 242, 267, 323, 362, 447, 490, 533, 578, 620, 626, 666, 691, 706, 769, 787, 841, 904, 939, 952, 980, 1006, 1035, 1043, 1055, 1069, 1078, 1109, 1166, 1188, 1228, 1236, 1256, 1289, 1321, 1334, 1347, 1369, 1396, 1410, 1451, 1463, 1482, 1531, 1686, 1840, 3036, 3051, 3061, 3087, 3104, 3133, 3137, 3144, 3236, 3792, 3846
Zero-point energy: 488.1 kJ/mol
Entropy at 298.15 K (vibrations below 60 cm^-1 counted as 60): 444.6 J/(mol K)
Rotational constants (GHz): 1.233, 0.794, 0.605

23
C=CC[C@H]1C(=O)OC[C@H]1B(O)O
B -0.3174 -1.6653 -1.0325
H -2.2185 0.6931 -1.7923
O -1.8178 1.6875 -0.0498
H 3.0821 -0.0607 -0.0365
H 3.0413 1.6854 -0.6436
C -1.4271 0.7285 -1.0492
O -0.8085 -2.9275 -1.1585
O 0.9197 -1.4059 -1.5399
H -0.1841 -3.5091 -1.5990
H -1.2201 -0.7436 1.8686
C -1.4639 1.2561 1.1832
C -1.2351 -0.5963 -0.3094
C -0.8038 -0.1118 1.0870
H 1.2405 -0.5185 -1.3543
C 0.7003 0.0519 1.3699
H 0.7843 0.3595 2.4151
H -0.5128 1.0918 -1.5205
C 2.5645 0.8893 -0.0905
H -2.2223 -1.0468 -0.1892
H 0.9290 2.0584 0.4717
O -1.6289 1.9163 2.1679
H 1.2011 -0.9126 1.2728
C 1.3977 1.0804 0.5292

## C=CC[C@H]1C(=O)OC[C@@H]1C(=O)O, C8H10O4

Vibrational wavenumbers, cm⁻¹: 32, 48, 74, 85, 146, 158, 195, 237, 283, 367, 410, 453, 500, 577, 594, 625, 664, 693, 740, 758, 834, 860, 940, 944, 949, 1005, 1034, 1053, 1080, 1092, 1113, 1169, 1174, 1193, 1224, 1253, 1279, 1302, 1320, 1326, 1345, 1377, 1397, 1441, 1459, 1487, 1531, 1694, 1820, 1853, 3044, 3052, 3054, 3068, 3102, 3140, 3153, 3155, 3235, 3764
Zero-point energy: 460.3 kJ/mol
Entropy at 298.15 K (vibrations below 60 cm^-1 counted as 60): 448.7 J/(mol K)
Rotational constants (GHz): 1.130, 0.813, 0.582

22
C=CC[C@H]1C(=O)OC[C@@H]1C(=O)O
H 0.7281 -2.7872 -0.5215
H -1.6163 1.1978 1.8074
O -0.4965 -2.2516 1.0473
H -0.8491 -0.2009 -0.8357
C 0.0981 -0.6989 -0.6174
C -1.5150 2.5405 0.2061
C 0.4545 1.2538 1.0517
C 0.6507 -0.2219 0.7132
O 0.4952 -0.9827 -2.9164
O 2.0943 0.0580 -1.7379
C -0.0328 -1.1528 1.6987
H 1.7191 -0.4539 0.7520
H -2.5611 2.8064 0.2495
O -0.1768 -0.9990 2.8747
H 1.0146 1.8527 0.3331
H -0.9079 3.0270 -0.5470
H -0.9946 -2.5921 -0.9106
H 0.8862 1.4233 2.0393
C -0.1642 -2.1845 -0.3445
C 1.0206 -0.4800 -1.7814
C -0.9856 1.6626 1.0571
H 1.1386 -0.8168 -3.6177

## C=CC[C@H]1C(=O)OC[C@@H]1C(C)C, C10H16O2

Vibrational wavenumbers, cm⁻¹: 36, 65, 82, 90, 157, 172, 198, 239, 244, 279, 315, 336, 361, 413, 448, 483, 552, 568, 651, 692, 753, 824, 846, 890, 932, 937, 940, 956, 973, 984, 1030, 1043, 1068, 1090, 1102, 1149, 1172, 1187, 1192, 1206, 1236, 1262, 1274, 1305, 1321, 1335, 1349, 1359, 1376, 1392, 1408, 1421, 1425, 1458, 1482, 1496, 1502, 1513, 1521, 1530, 1693, 1839, 3002, 3019, 3029, 3031, 3034, 3043, 3052, 3102, 3106, 3108, 3114, 3123, 3133, 3139, 3151, 3234
Zero-point energy: 643.4 kJ/mol
Entropy at 298.15 K (vibrations below 60 cm^-1 counted as 60): 464.1 J/(mol K)
Rotational constants (GHz): 1.085, 0.806, 0.557

28
C=CC[C@H]1C(=O)OC[C@@H]1C(C)C
H 0.0416 -0.7648 -2.2799
C 1.3530 -2.4396 0.4471
H 0.5163 -2.4489 -2.1008
C 0.1454 -1.5768 -1.5627
H 1.4191 -0.1916 2.4581
H 1.7503 -3.2601 -0.1494
C -2.1633 1.4129 0.1594
O 1.3233 1.7346 1.7913
C 1.5500 0.3437 1.5224
H 2.5820 0.2249 1.1834
H -3.2506 -0.1498 -0.7433
C -1.0771 1.5283 -0.8642
H 2.0676 -2.2316 1.2433
C 1.0903 -1.2143 -0.4237
H -0.3787 -0.3772 0.8989
C 0.5586 -0.0642 0.4289
H -1.2782 0.8457 -1.6881
C 0.3188 1.2638 -0.2899
O 0.3814 3.4718 0.7496
H -2.1104 2.0973 0.9998
H 2.0425 -0.8872 -0.8570
H -1.0693 2.5438 -1.2653
H -3.9371 0.5014 0.8441
H -0.8467 -1.8180 -1.1756
H 0.4241 -2.7804 0.9089
C -3.1676 0.5402 0.0869
C 0.6555 2.3067 0.7658
H 1.0593 1.3893 -1.0879

## C=CC[C@H]1C(=O)OC[C@@H]1CC(=O)O, C9H12O4

Vibrational wavenumbers, cm⁻¹: 33, 44, 59, 84, 92, 126, 180, 195, 213, 292, 326, 380, 409, 496, 531, 545, 566, 626, 660, 682, 697, 756, 830, 862, 891, 903, 940, 944, 962, 1031, 1056, 1065, 1100, 1108, 1130, 1162, 1185, 1192, 1212, 1229, 1270, 1290, 1307, 1320, 1324, 1354, 1375, 1383, 1412, 1444, 1460, 1464, 1483, 1531, 1695, 1817, 1844, 3011, 3035, 3041, 3042, 3066, 3088, 3092, 3140, 3156, 3170, 3235, 3769
Zero-point energy: 534.8 kJ/mol
Entropy at 298.15 K (vibrations below 60 cm^-1 counted as 60): 477.0 J/(mol K)
Rotational constants (GHz): 1.124, 0.525, 0.410

25
C=CC[C@H]1C(=O)OC[C@@H]1CC(=O)O
H -1.5004 1.8979 0.0310
H 0.5343 -0.2350 0.8430
H 0.1292 -1.2867 -2.7093
C -1.2368 -1.9852 -0.4408
H -0.0803 3.9458 2.4633
H 1.5061 -2.4604 -0.9306
H -1.5338 -0.1293 -1.3737
H -1.2373 -0.6631 2.3917
H -2.4725 -0.0561 1.2675
H 3.6836 -1.4163 -0.6542
C -0.4483 0.0617 0.4705
O -0.2257 3.5879 1.5784
O -1.2781 -2.9904 -1.0887
C 1.6596 -1.4321 -1.2403
C -0.5204 1.5727 0.3902
H 0.2083 1.9616 -0.3231
C -1.5181 -0.5829 1.3487
C 0.4751 -0.7349 -1.8334
C -0.7004 -0.6287 -0.8653
H 0.7633 0.2643 -2.1658
O -1.6890 -1.9151 0.8311
C 2.8564 -0.8693 -1.0821
H 3.0414 0.1525 -1.3889
O -0.1416 1.6926 2.7697
C -0.2744 2.2484 1.7109